## Calculated conformers (isolated molecules, atoms numbered as in the SMILES, hydrogens last, from a machine-learned potential, ±0.4 kJ/mol)

### OC[C@H](F)c1cccnn1

conformer: shape | relative energy (kJ/mol)
- 1: H11-O1-C2-C3 -56°; O1-C2-C3-F4 -166°; C2-C3-C5-C6 136°; hydrogen bond O1-H···N10 2.05 Å | 0.0
- 2: H11-O1-C2-C3 59°; O1-C2-C3-F4 -62°; C2-C3-C5-C6 108° | 4.3
- 3: H11-O1-C2-C3 -64°; O1-C2-C3-F4 60°; C2-C3-C5-C6 102° | 4.6
- 4: H11-O1-C2-C3 -180°; O1-C2-C3-F4 66°; C2-C3-C5-C6 96° | 10.2
- 5: H11-O1-C2-C3 176°; O1-C2-C3-F4 -68°; C2-C3-C5-C6 111° | 12.4

### N#CC/C=C/[C@H](O)C(F)(F)F

- 1: C2-C3-C4-C5 1°; C4-C5-C6-O7 0°; C5-C6-O7-H17 177°; C5-C6-C8-F9 178° | 0.0
- 2: C2-C3-C4-C5 0°; C4-C5-C6-O7 -130°; C5-C6-O7-H17 -178°; C5-C6-C8-F9 55° | 4.3
- 3: C2-C3-C4-C5 119°; C4-C5-C6-O7 -4°; C5-C6-O7-H17 174°; C5-C6-C8-F9 59° | 4.3
- 4: C2-C3-C4-C5 -123°; C4-C5-C6-O7 1°; C5-C6-O7-H17 178°; C5-C6-C8-F9 179° | 5.7
- 5: C2-C3-C4-C5 -121°; C4-C5-C6-O7 -9°; C5-C6-O7-H17 -61°; C5-C6-C8-F9 -173° | 5.9

### N#CC/C=C\[C@H](O)C(F)(F)F

- 1: C2-C3-C4-C5 100°; C4-C5-C6-O7 -45°; C5-C6-O7-H17 -49°; C5-C6-C8-F9 -177° | 0.0
- 2: C2-C3-C4-C5 -130°; C4-C5-C6-O7 35°; C5-C6-O7-H17 174°; C5-C6-C8-F9 -179° | 0.4
- 3: C2-C3-C4-C5 -126°; C4-C5-C6-O7 -60°; C5-C6-O7-H17 -52°; C5-C6-C8-F9 -176° | 0.5
- 4: C2-C3-C4-C5 -135°; C4-C5-C6-O7 -58°; C5-C6-O7-H17 -52°; C5-C6-C8-F9 63° | 0.5
- 5: C2-C3-C4-C5 -86°; C4-C5-C6-O7 25°; C5-C6-O7-H17 61°; C5-C6-C8-F9 -56° | 2.0

### CCOc1c(Nc2nnc[nH]2)cccc1C(C)(C)C

- 1: C1-C2-O3-C4 -178°; C2-O3-C4-C5 -70°; C4-C5-N6-C7 -68°; C5-N6-C7-N8 -137°; C14-C15-C16-C17 0° | 0.0
- 2: C1-C2-O3-C4 174°; C2-O3-C4-C5 -80°; C4-C5-N6-C7 -71°; C5-N6-C7-N8 -134°; C14-C15-C16-C17 -55° | 10.6
- 3: C1-C2-O3-C4 -178°; C2-O3-C4-C5 77°; C4-C5-N6-C7 -156°; C5-N6-C7-N8 -165°; C14-C15-C16-C17 -3° | 11.6
- 4: C1-C2-O3-C4 179°; C2-O3-C4-C5 -79°; C4-C5-N6-C7 -174°; C5-N6-C7-N8 -18°; C14-C15-C16-C17 -115° | 13.5

### O=C(CS)SC[SiH3]

- 1: O1-C2-C3-S4 -75°; C2-C3-S4-H10 59°; O1-C2-S5-C6 4°; C2-S5-C6-Si7 80° | 0.0
- 2: O1-C2-C3-S4 63°; C2-C3-S4-H10 -55°; O1-C2-S5-C6 1°; C2-S5-C6-Si7 82° | 0.6
- 3: O1-C2-C3-S4 -60°; C2-C3-S4-H10 53°; O1-C2-S5-C6 0°; C2-S5-C6-Si7 -175° | 2.4
- 4: O1-C2-C3-S4 86°; C2-C3-S4-H10 68°; O1-C2-S5-C6 -6°; C2-S5-C6-Si7 -82° | 2.4
- 5: O1-C2-C3-S4 -91°; C2-C3-S4-H10 -67°; O1-C2-S5-C6 3°; C2-S5-C6-Si7 177° | 4.7

### C#CC[C@H]1C=CCC[C@H]1C1CCC1

- 1: C2-C3-C4-C5 58°; C8-C9-C10-C11 -175° | 0.0
- 2: C2-C3-C4-C5 173°; C8-C9-C10-C11 -156° | 1.2
- 3: C2-C3-C4-C5 65°; C8-C9-C10-C11 -158° | 2.0
- 4: C2-C3-C4-C5 -64°; C8-C9-C10-C11 -172° | 3.1
- 5: C2-C3-C4-C5 154°; C8-C9-C10-C11 -165° | 3.6